## Computed reaction energies (gas phase, 298.15 K, ±0.5 to 1.2 kcal/mol)

reaction                                                                                                       type                                                 heat of reaction (kcal/mol)
C#CC(CN)CC#N + O → C#CC(CN)CC(N)=O                                                                             addition of water to the C≡N bond                    -18.2
C#CC(CN)CC#N + C → C#CC(C)CC#N + CN                                                                            exchange of groups with methane                      5.0
C#CC(CN)CC#N + [H][H] → C=CC(CN)CC#N                                                                           hydrogenation of the C#C bond to C=C                 -41.1
C#CC(CN)CC#N + ClCl → C#CC(CN)C(Cl)C#N + Cl                                                                    chlorination of a saturated carbon                   -24.0
CSCSCc1ccccc1 + ClCl → CSCSCc1ccccc1Cl + Cl                                                                    chlorination of the aromatic ring                    -29.5
CSCSCc1ccccc1 + OO → CS(=O)CSCc1ccccc1 + O                                                                     oxidation of the sulfur atom with hydrogen peroxide  -52.4
CSCSCc1ccccc1 + ClCl → CSC(Cl)SCc1ccccc1 + Cl                                                                  chlorination of a saturated carbon                   -26.7
CSCSCc1ccccc1 + C → CSCSC + Cc1ccccc1                                                                          exchange of groups with methane                      4.8
Cc1c(S(=O)(=O)N(C)c2nnon2)cnc2cnoc12 + ClCl → Cc1c(S(=O)(=O)N(C)c2nnon2)cnc2c(Cl)noc12 + Cl                    chlorination of the aromatic ring                    -25.0
Cc1c(S(=O)(=O)N(C)c2nnon2)cnc2cnoc12 + ClCl → Cc1c(S(=O)(=O)N(CCl)c2nnon2)cnc2cnoc12 + Cl                      chlorination of a saturated carbon                   -26.4
Cc1c(S(=O)(=O)N(C)c2nnon2)cnc2cnoc12 + O[N+](=O)[O-] → Cc1c(S(=O)(=O)N(C)c2nnon2)c([N+](=O)[O-])nc2cnoc12 + O  nitration of the aromatic ring with nitric acid      -20.2
Cc1c(S(=O)(=O)N(C)c2nnon2)cnc2cnoc12 + O[N+](=O)[O-] → Cc1c(S(=O)(=O)N(C)c2nnon2)cnc2c([N+](=O)[O-])noc12 + O  nitration of the aromatic ring with nitric acid      -15.9